Effects of one substituent (computed, isolated molecules, 298.15 K, machine-learned potential, ±2 kJ/mol)

Addition of hydrogen cyanide to the carbonyl group with C#N:

{"substituent": "methylsulfinyl", "molecule": "CS(=O)C(=O)C=O", "product": "CS(=O)C(=O)C(O)C#N", "reaction_enthalpy_kj_per_mol": -81.6}
{"substituent": "dimethylamino", "molecule": "CN(C)C(=O)C=O", "product": "CN(C)C(=O)C(O)C#N", "reaction_enthalpy_kj_per_mol": -78.0}
{"substituent": "methylthio", "molecule": "CSC(=O)C=O", "product": "CSC(=O)C(O)C#N", "reaction_enthalpy_kj_per_mol": -74.2}
{"substituent": "phenoxy", "molecule": "O=CC(=O)Oc1ccccc1", "product": "N#CC(O)C(=O)Oc1ccccc1", "reaction_enthalpy_kj_per_mol": -74.1}
{"substituent": "methoxy", "molecule": "COC(=O)C=O", "product": "COC(=O)C(O)C#N", "reaction_enthalpy_kj_per_mol": -73.4}
{"substituent": "nitro", "molecule": "O=CC(=O)[N+](=O)[O-]", "product": "N#CC(O)C(=O)[N+](=O)[O-]", "reaction_enthalpy_kj_per_mol": -70.8}
{"substituent": "methylsulfonyl", "molecule": "CS(=O)(=O)C(=O)C=O", "product": "CS(=O)(=O)C(=O)C(O)C#N", "reaction_enthalpy_kj_per_mol": -70.3}
{"substituent": "H", "molecule": "O=CC=O (glyoxal)", "product": "N#CC(O)C=O", "reaction_enthalpy_kj_per_mol": -67.6}
{"substituent": "trifluoromethoxy", "molecule": "O=CC(=O)OC(F)(F)F", "product": "N#CC(O)C(=O)OC(F)(F)F", "reaction_enthalpy_kj_per_mol": -67.2}
{"substituent": "acetoxy", "molecule": "CC(=O)OC(=O)C=O", "product": "CC(=O)OC(=O)C(O)C#N", "reaction_enthalpy_kj_per_mol": -66.0}
{"substituent": "hydroxy", "molecule": "O=CC(=O)O", "product": "N#CC(O)C(=O)O", "reaction_enthalpy_kj_per_mol": -65.4}
{"substituent": "fluoro", "molecule": "O=CC(=O)F", "product": "N#CC(O)C(=O)F", "reaction_enthalpy_kj_per_mol": -65.4}
{"substituent": "chloro", "molecule": "O=CC(=O)Cl", "product": "N#CC(O)C(=O)Cl", "reaction_enthalpy_kj_per_mol": -63.8}
{"substituent": "bromo", "molecule": "O=CC(=O)Br", "product": "N#CC(O)C(=O)Br", "reaction_enthalpy_kj_per_mol": -62.9}
{"substituent": "amino", "molecule": "NC(=O)C=O", "product": "N#CC(O)C(N)=O", "reaction_enthalpy_kj_per_mol": -61.9}
{"substituent": "acetamido", "molecule": "CC(=O)NC(=O)C=O", "product": "CC(=O)NC(=O)C(O)C#N", "reaction_enthalpy_kj_per_mol": -57.6}
{"substituent": "mercapto", "molecule": "O=CC(=O)S", "product": "N#CC(O)C(=O)S", "reaction_enthalpy_kj_per_mol": -55.6}

Bond dissociation enthalpy:

{"substituent": "tert-butyl", "molecule": "CC(C)(C)CNCC(F)(F)F", "product": "CC(C)(C)CN[CH]C(F)(F)F + [H]", "bond_dissociation_enthalpy_kj_per_mol": 380.2}
{"substituent": "isopropyl", "molecule": "CC(C)CNCC(F)(F)F", "product": "CC(C)CN[CH]C(F)(F)F + [H]", "bond_dissociation_enthalpy_kj_per_mol": 380.3}
{"substituent": "ethyl", "molecule": "CCCNCC(F)(F)F", "product": "CCCN[CH]C(F)(F)F + [H]", "bond_dissociation_enthalpy_kj_per_mol": 381.1}
{"substituent": "formyl", "molecule": "O=CCNCC(F)(F)F", "product": "O=CCN[CH]C(F)(F)F + [H]", "bond_dissociation_enthalpy_kj_per_mol": 382.7}
{"substituent": "vinyl", "molecule": "C=CCNCC(F)(F)F", "product": "C=CCN[CH]C(F)(F)F + [H]", "bond_dissociation_enthalpy_kj_per_mol": 382.9}
{"substituent": "methoxycarbonyl", "molecule": "COC(=O)CNCC(F)(F)F", "product": "COC(=O)CN[CH]C(F)(F)F + [H]", "bond_dissociation_enthalpy_kj_per_mol": 384.1}
{"substituent": "dimethylamino", "molecule": "CN(C)CNCC(F)(F)F", "product": "CN(C)CN[CH]C(F)(F)F + [H]", "bond_dissociation_enthalpy_kj_per_mol": 384.5}
{"substituent": "cyclopropyl", "molecule": "FC(F)(F)CNCC1CC1", "product": "FC(F)(F)[CH]NCC1CC1 + [H]", "bond_dissociation_enthalpy_kj_per_mol": 384.9}
{"substituent": "mercapto", "molecule": "FC(F)(F)CNCS", "product": "FC(F)(F)[CH]NCS + [H]", "bond_dissociation_enthalpy_kj_per_mol": 384.9}
{"substituent": "carboxy", "molecule": "O=C(O)CNCC(F)(F)F", "product": "O=C(O)CN[CH]C(F)(F)F + [H]", "bond_dissociation_enthalpy_kj_per_mol": 385.1}
{"substituent": "hydroxymethyl", "molecule": "OCCNCC(F)(F)F", "product": "OCCN[CH]C(F)(F)F + [H]", "bond_dissociation_enthalpy_kj_per_mol": 385.2}
{"substituent": "methylsulfonyl", "molecule": "CS(=O)(=O)CNCC(F)(F)F", "product": "CS(=O)(=O)CN[CH]C(F)(F)F + [H]", "bond_dissociation_enthalpy_kj_per_mol": 385.8}
{"substituent": "methylthio", "molecule": "CSCNCC(F)(F)F", "product": "CSCN[CH]C(F)(F)F + [H]", "bond_dissociation_enthalpy_kj_per_mol": 386.0}
{"substituent": "trifluoromethyl", "molecule": "FC(F)(F)CNCC(F)(F)F", "product": "FC(F)(F)[CH]NCC(F)(F)F + [H]", "bond_dissociation_enthalpy_kj_per_mol": 387.3}
{"substituent": "ethynyl", "molecule": "C#CCNCC(F)(F)F", "product": "C#CCN[CH]C(F)(F)F + [H]", "bond_dissociation_enthalpy_kj_per_mol": 388.2}
{"substituent": "hydroxy", "molecule": "OCNCC(F)(F)F", "product": "OCN[CH]C(F)(F)F + [H]", "bond_dissociation_enthalpy_kj_per_mol": 388.7}
{"substituent": "methoxy", "molecule": "COCNCC(F)(F)F", "product": "COCN[CH]C(F)(F)F + [H]", "bond_dissociation_enthalpy_kj_per_mol": 388.8}
{"substituent": "cyano", "molecule": "N#CCNCC(F)(F)F", "product": "N#CCN[CH]C(F)(F)F + [H]", "bond_dissociation_enthalpy_kj_per_mol": 392.3}
{"substituent": "acetoxy", "molecule": "CC(=O)OCNCC(F)(F)F", "product": "CC(=O)OCN[CH]C(F)(F)F + [H]", "bond_dissociation_enthalpy_kj_per_mol": 393.0}
{"substituent": "fluoro", "molecule": "FCNCC(F)(F)F", "product": "FCN[CH]C(F)(F)F + [H]", "bond_dissociation_enthalpy_kj_per_mol": 393.8}

Loss of hydrogen from the alcohol:

{"substituent": "amino", "molecule": "CCCOC(=O)C(N)O", "product": "CCCOC(=O)C(N)=O + [H][H]", "reaction_enthalpy_kj_per_mol": 18.8}
{"substituent": "hydroxy", "molecule": "CCCOC(=O)C(O)O", "product": "CCCOC(=O)C(=O)O + [H][H]", "reaction_enthalpy_kj_per_mol": 29.7}
{"substituent": "dimethylamino", "molecule": "CCCOC(=O)C(O)N(C)C", "product": "CCCOC(=O)C(=O)N(C)C + [H][H]", "reaction_enthalpy_kj_per_mol": 31.2}
{"substituent": "methylthio", "molecule": "CCCOC(=O)C(O)SC", "product": "CCCOC(=O)C(=O)SC + [H][H]", "reaction_enthalpy_kj_per_mol": 59.2}
{"substituent": "fluoro", "molecule": "CCCOC(=O)C(O)F", "product": "CCCOC(=O)C(=O)F + [H][H]", "reaction_enthalpy_kj_per_mol": 68.3}
{"substituent": "acetoxy", "molecule": "CCCOC(=O)C(O)OC(C)=O", "product": "CCCOC(=O)C(=O)OC(C)=O + [H][H]", "reaction_enthalpy_kj_per_mol": 77.9}
{"substituent": "cyclopropyl", "molecule": "CCCOC(=O)C(O)C1CC1", "product": "CCCOC(=O)C(=O)C1CC1 + [H][H]", "reaction_enthalpy_kj_per_mol": 80.1}
{"substituent": "chloro", "molecule": "CCCOC(=O)C(O)Cl", "product": "CCCOC(=O)C(=O)Cl + [H][H]", "reaction_enthalpy_kj_per_mol": 84.5}
{"substituent": "vinyl", "molecule": "C=CC(O)C(=O)OCCC", "product": "C=CC(=O)C(=O)OCCC + [H][H]", "reaction_enthalpy_kj_per_mol": 84.8}
{"substituent": "isopropyl", "molecule": "CCCOC(=O)C(O)C(C)C", "product": "CCCOC(=O)C(=O)C(C)C + [H][H]", "reaction_enthalpy_kj_per_mol": 93.3}
{"substituent": "tert-butyl", "molecule": "CCCOC(=O)C(O)C(C)(C)C", "product": "CCCOC(=O)C(=O)C(C)(C)C + [H][H]", "reaction_enthalpy_kj_per_mol": 94.6}
{"substituent": "ethynyl", "molecule": "C#CC(O)C(=O)OCCC", "product": "C#CC(=O)C(=O)OCCC + [H][H]", "reaction_enthalpy_kj_per_mol": 95.7}
{"substituent": "H", "molecule": "CCCOC(=O)CO", "product": "CCCOC(=O)C=O + [H][H]", "reaction_enthalpy_kj_per_mol": 107.7}
{"substituent": "acetyl", "molecule": "CCCOC(=O)C(O)C(C)=O", "product": "CCCOC(=O)C(=O)C(C)=O + [H][H]", "reaction_enthalpy_kj_per_mol": 111.8}
{"substituent": "cyano", "molecule": "CCCOC(=O)C(O)C#N", "product": "CCCOC(=O)C(=O)C#N + [H][H]", "reaction_enthalpy_kj_per_mol": 113.9}
{"substituent": "methoxycarbonyl", "molecule": "CCCOC(=O)C(O)C(=O)OC", "product": "CCCOC(=O)C(=O)C(=O)OC + [H][H]", "reaction_enthalpy_kj_per_mol": 117.6}
{"substituent": "carboxy", "molecule": "CCCOC(=O)C(O)C(=O)O", "product": "CCCOC(=O)C(=O)C(=O)O + [H][H]", "reaction_enthalpy_kj_per_mol": 120.4}
{"substituent": "nitro", "molecule": "CCCOC(=O)C(O)[N+](=O)[O-]", "product": "CCCOC(=O)C(=O)[N+](=O)[O-] + [H][H]", "reaction_enthalpy_kj_per_mol": 121.9}
{"substituent": "methylsulfonyl", "molecule": "CCCOC(=O)C(O)S(C)(=O)=O", "product": "CCCOC(=O)C(=O)S(C)(=O)=O + [H][H]", "reaction_enthalpy_kj_per_mol": 128.1}
{"substituent": "trifluoromethyl", "molecule": "CCCOC(=O)C(O)C(F)(F)F", "product": "CCCOC(=O)C(=O)C(F)(F)F + [H][H]", "reaction_enthalpy_kj_per_mol": 129.2}